## Calculated tautomeric equilibria (isolated molecules, 298.15 K, from a machine-learned potential, ±1.9 kJ/mol)

tautomer A: tautomer B | ΔH (A to B) (kJ/mol) | ΔG (A to B) (kJ/mol)
- C=C(O)C(O)=C(O)OCS: CC(=O)C(O)C(=O)OCS | -142 | -141
- C=C(O)C(=O)C(O)OCS: CC(=O)C(O)C(=O)OCS | -98 | -98
- CC(=O)C(O)=C(O)OCS: CC(=O)C(O)C(=O)OCS | -52 | -50
- CC(=O)C(=O)C(O)OCS: CC(=O)C(O)C(=O)OCS | -71 | -68
- C=C(O)Oc1cccc(Cl)n1: CC(=O)Oc1cccc(Cl)n1 | -87 | -92